Conformers (calculated, isolated molecules, atoms numbered as in the SMILES, hydrogens last, ±0.4 kJ/mol):

**CC(=O)NCC(=O)OCCCO**

conformer	shape	energy above the lowest (kJ/mol)
1	C1-C2-N4-C5 180°; C2-N4-C5-C6 -180°; N4-C5-C6-O7 0°; C5-C6-O8-C9 179°; C6-O8-C9-C10 -82°	0.0
2	C1-C2-N4-C5 171°; C2-N4-C5-C6 -75°; N4-C5-C6-O7 -11°; C5-C6-O8-C9 -180°; C6-O8-C9-C10 -99°; hydrogen bond O12-H···O7 1.96 Å	1.4
3	C1-C2-N4-C5 -180°; C2-N4-C5-C6 -178°; N4-C5-C6-O7 -1°; C5-C6-O8-C9 178°; C6-O8-C9-C10 -180°	2.1
4	C1-C2-N4-C5 179°; C2-N4-C5-C6 -180°; N4-C5-C6-O7 0°; C5-C6-O8-C9 180°; C6-O8-C9-C10 -179°	3.6
5	C1-C2-N4-C5 -1°; C2-N4-C5-C6 -179°; N4-C5-C6-O7 0°; C5-C6-O8-C9 -178°; C6-O8-C9-C10 -96°; hydrogen bond O12-H···O7 2.04 Å	5.9

**C=C/C=C(/Cc1ccccc1)C(=O)S**

conformer	shape	energy above the lowest (kJ/mol)
1	C1-C2-C3-C4 -179°; C3-C4-C5-C6 -113°; C4-C5-C6-C7 -141°; C3-C4-C12-O13 24°; C4-C12-S14-H26 177°	0.0
2	C1-C2-C3-C4 -179°; C3-C4-C5-C6 -118°; C4-C5-C6-C7 -99°; C3-C4-C12-O13 -129°; C4-C12-S14-H26 178°	2.8
3	C1-C2-C3-C4 -179°; C3-C4-C5-C6 -1°; C4-C5-C6-C7 -89°; C3-C4-C12-O13 -128°; C4-C12-S14-H26 176°	3.8
4	C1-C2-C3-C4 -178°; C3-C4-C5-C6 -119°; C4-C5-C6-C7 -100°; C3-C4-C12-O13 -124°; C4-C12-S14-H26 0°	4.6
5	C1-C2-C3-C4 -177°; C3-C4-C5-C6 -3°; C4-C5-C6-C7 -88°; C3-C4-C12-O13 -123°; C4-C12-S14-H26 -3°	6.1

**C=CCOC(=O)OCC**

conformer	shape	energy above the lowest (kJ/mol)
1	C1-C2-C3-O4 118°; C2-C3-O4-C5 79°; C3-O4-C5-O6 1°; O4-C5-O7-C8 -180°; C5-O7-C8-C9 -178°	0.0
2	C1-C2-C3-O4 0°; C2-C3-O4-C5 -180°; C3-O4-C5-O6 0°; O4-C5-O7-C8 180°; C5-O7-C8-C9 180°	0.4
3	C1-C2-C3-O4 1°; C2-C3-O4-C5 -179°; C3-O4-C5-O6 0°; O4-C5-O7-C8 178°; C5-O7-C8-C9 -81°	0.5
4	C1-C2-C3-O4 -125°; C2-C3-O4-C5 -180°; C3-O4-C5-O6 0°; O4-C5-O7-C8 179°; C5-O7-C8-C9 180°	1.0
5	C1-C2-C3-O4 -127°; C2-C3-O4-C5 -179°; C3-O4-C5-O6 -1°; O4-C5-O7-C8 178°; C5-O7-C8-C9 -82°	1.1

**CC(=O)OCCCP(C)C**

conformer	shape	energy above the lowest (kJ/mol)
1	C1-C2-O4-C5 -180°; C2-O4-C5-C6 -178°; O4-C5-C6-C7 64°; C5-C6-C7-P8 177°; C6-C7-P8-C9 175°	0.0
2	C1-C2-O4-C5 -180°; C2-O4-C5-C6 82°; O4-C5-C6-C7 61°; C5-C6-C7-P8 -179°; C6-C7-P8-C9 176°	0.1
3	C1-C2-O4-C5 180°; C2-O4-C5-C6 180°; O4-C5-C6-C7 179°; C5-C6-C7-P8 -178°; C6-C7-P8-C9 -76°	0.8
4	C1-C2-O4-C5 178°; C2-O4-C5-C6 -83°; O4-C5-C6-C7 -179°; C5-C6-C7-P8 179°; C6-C7-P8-C9 -176°	0.9
5	C1-C2-O4-C5 179°; C2-O4-C5-C6 -84°; O4-C5-C6-C7 -59°; C5-C6-C7-P8 179°; C6-C7-P8-C9 75°	0.9

**O=C[C@H](CO)Cc1ccc(C(F)(F)F)cc1**

conformer	shape	energy above the lowest (kJ/mol)
1	O1-C2-C3-C4 7°; C2-C3-C4-O5 -66°; C3-C4-O5-H21 70°; C2-C3-C6-C7 -173°; C3-C6-C7-C8 86°; hydrogen bond O5-H···O1 2.23 Å	0.0
2	O1-C2-C3-C4 0°; C2-C3-C4-O5 61°; C3-C4-O5-H21 -68°; C2-C3-C6-C7 -170°; C3-C6-C7-C8 -108°; hydrogen bond O5-H···O1 2.19 Å	5.4
3	O1-C2-C3-C4 9°; C2-C3-C4-O5 -64°; C3-C4-O5-H21 68°; C2-C3-C6-C7 -58°; C3-C6-C7-C8 -75°; hydrogen bond O5-H···O1 2.16 Å	5.6
4	O1-C2-C3-C4 0°; C2-C3-C4-O5 61°; C3-C4-O5-H21 -68°; C2-C3-C6-C7 -63°; C3-C6-C7-C8 -71°; hydrogen bond O5-H···O1 2.17 Å	6.5
5	O1-C2-C3-C4 -1°; C2-C3-C4-O5 178°; C3-C4-O5-H21 -174°; C2-C3-C6-C7 68°; C3-C6-C7-C8 -86°	9.7

**CC(=O)n1cc(C(=O)O)c(C)n1**

conformer	shape	energy above the lowest (kJ/mol)
1	C1-C2-N4-C5 -180°; C5-C6-C7-O8 -180°; C6-C7-O9-H17 180°	0.0
2	C1-C2-N4-C5 -179°; C5-C6-C7-O8 0°; C6-C7-O9-H17 180°	3.6
3	C1-C2-N4-C5 0°; C5-C6-C7-O8 -180°; C6-C7-O9-H17 -180°	23.7
4	C1-C2-N4-C5 180°; C5-C6-C7-O8 179°; C6-C7-O9-H17 0°	25.3
5	C1-C2-N4-C5 0°; C5-C6-C7-O8 1°; C6-C7-O9-H17 180°	25.4